## Reaction enthalpies from bond strengths (calculated, gas phase, 298.15 K, bond dissociation enthalpies in kJ/mol, ±2 kJ/mol)

CCC1CCCC(C(F)(F)F)C1 + bromine, BrBr → bromoethane, CCBr + FC(F)(F)C1CCCC(Br)C1
Broken: C-C in CCC1CCCC(C(F)(F)F)C1 368.4, Br-Br in bromine, BrBr 192.5
Formed: C-Br in bromoethane, CCBr 296.5, C-Br in FC(F)(F)C1CCCC(Br)C1 299.7
ΔH = 560.9 - 596.2 = -35.3 kJ/mol

C#CCC=CCCO + chlorine, ClCl → OCCCl + C#CCC=CCl
Broken: C-C in C#CCC=CCCO 431.7, Cl-Cl in chlorine, ClCl 242.0
Formed: C-Cl in OCCCl 360.0, C-Cl in C#CCC=CCl 400.3
ΔH = 673.7 - 760.3 = -86.6 kJ/mol

C=Cc1cnc(N(C)C)nc1 + hydrogen bromide, Br → CN(C)c1ncc(Br)cn1 + ethylene, C=C
Broken: C-C in C=Cc1cnc(N(C)C)nc1 497.5, Br-H in hydrogen bromide, Br 364.7
Formed: C-Br in CN(C)c1ncc(Br)cn1 349.6, C-H in ethylene, C=C 462.1
ΔH = 862.2 - 811.7 = 50.5 kJ/mol

CCC=NO + bromine, BrBr → ON=CCCBr + hydrogen bromide, Br
Broken: C-H in CCC=NO 426.0, Br-Br in bromine, BrBr 192.5
Formed: C-Br in ON=CCCBr 295.5, H-Br in hydrogen bromide, Br 364.7
ΔH = 618.5 - 660.2 = -41.7 kJ/mol